Enthalpies of homolysis (calculated, gas phase, 298.15 K, from a machine-learned potential, ±0.5 kcal/mol)

CC(CCl)CCO:

| bond | radicals formed | enthalpy of homolysis (kcal/mol) |
| --- | --- | --- |
| C-C | [CH3] (methyl radical) + OCC[CH]CCl | 87.0 |
| C-C | C[CH]CCO + [CH2]Cl | 87.9 |
| C-Cl | [CH2]C(C)CCO + [Cl] (chlorine atom) | 86.0 |
| C-C | C[CH]CCl + [CH2]CO | 87.5 |
| C-C | [CH2]C(C)CCl + [CH2]O | 87.1 |
| C-O | [CH2]CC(C)CCl + [OH] (hydroxyl radical) | 94.4 |
| C-H | [CH2]C(CCl)CCO + [H] (hydrogen atom) | 102.3 |
| C-H | C[C](CCl)CCO + [H] (hydrogen atom) | 95.5 |
| C-H | CC([CH]Cl)CCO + [H] (hydrogen atom) | 97.8 |
| C-H | CC([CH]CO)CCl + [H] (hydrogen atom) | 100.3 |
| C-H | CC(CCl)C[CH]O + [H] (hydrogen atom) | 94.0 |
| O-H | CC(CCl)CC[O] + [H] (hydrogen atom) | 106.2 |

CC(CCl)CCl:

| bond | radicals formed | enthalpy of homolysis (kcal/mol) |
| --- | --- | --- |
| C-C | [CH3] (methyl radical) + ClC[CH]CCl | 88.8 |
| C-C | C[CH]CCl + [CH2]Cl | 86.6 |
| C-Cl | [CH2]C(C)CCl + [Cl] (chlorine atom) | 85.5 |
| C-H | [CH2]C(CCl)CCl + [H] (hydrogen atom) | 102.1 |
| C-H | C[C](CCl)CCl + [H] (hydrogen atom) | 96.2 |
| C-H | CC([CH]Cl)CCl + [H] (hydrogen atom) | 98.1 |

CC(CCl)C[N+](=O)[O-]:

| bond | radicals formed | enthalpy of homolysis (kcal/mol) |
| --- | --- | --- |
| C-C | [CH3] (methyl radical) + O=[N+]([O-])C[CH]CCl | 89.5 |
| C-C | C[CH]C[N+](=O)[O-] + [CH2]Cl | 87.0 |
| C-Cl | [CH2]C(C)C[N+](=O)[O-] + [Cl] (chlorine atom) | 84.7 |
| C-C | C[CH]CCl + [CH2][N+](=O)[O-] | 87.8 |
| C-H | [CH2]C(CCl)C[N+](=O)[O-] + [H] (hydrogen atom) | 102.5 |
| C-H | C[C](CCl)C[N+](=O)[O-] + [H] (hydrogen atom) | 96.6 |
| C-H | CC([CH]Cl)C[N+](=O)[O-] + [H] (hydrogen atom) | 97.8 |
| C-H | CC([CH][N+](=O)[O-])CCl + [H] (hydrogen atom) | 97.7 |
| C-N | [CH2]C(C)CCl + O=[N+][O-] | 61.7 |

CC(CF)CC(=O)O:

| bond | radicals formed | enthalpy of homolysis (kcal/mol) |
| --- | --- | --- |
| C-C | [CH3] (methyl radical) + O=C(O)C[CH]CF | 90.2 |
| C-C | C[CH]CC(=O)O + [CH2]F | 91.2 |
| C-F | [CH2]C(C)CC(=O)O + [F] (fluorine atom) | 113.8 |
| C-C | C[CH]CF + [CH2]C(=O)O | 85.8 |
| C-C | [CH2]C(C)CF + O=[C]O | 93.6 |
| C-O | CC(CF)C[C]=O + [OH] (hydroxyl radical) | 109.7 |
| C-H | [CH2]C(CF)CC(=O)O + [H] (hydrogen atom) | 102.4 |
| C-H | C[C](CF)CC(=O)O + [H] (hydrogen atom) | 98.1 |
| C-H | CC([CH]F)CC(=O)O + [H] (hydrogen atom) | 100.6 |
| C-H | CC([CH]C(=O)O)CF + [H] (hydrogen atom) | 95.1 |
| O-H | CC(CF)CC([O])=O + [H] (hydrogen atom) | 110.0 |

CC(CF)CC(C)(C)C:

| bond | radicals formed | enthalpy of homolysis (kcal/mol) |
| --- | --- | --- |
| C-C | [CH3] (methyl radical) + CC(C)(C)C[CH]CF | 87.0 |
| C-C | C[CH]CC(C)(C)C + [CH2]F | 88.6 |
| C-F | [CH2]C(C)CC(C)(C)C + [F] (fluorine atom) | 113.3 |
| C-C | C[CH]CF + [CH2]C(C)(C)C | 86.6 |
| C-C | [CH2]C(C)CF + C[C](C)C (tert-butyl radical) | 84.4 |
| C-C | C[C](C)CC(C)CF + [CH3] (methyl radical) | 85.3 |
| C-H | [CH2]C(CF)CC(C)(C)C + [H] (hydrogen atom) | 101.1 |
| C-H | C[C](CF)CC(C)(C)C + [H] (hydrogen atom) | 95.0 |
| C-H | CC([CH]F)CC(C)(C)C + [H] (hydrogen atom) | 99.6 |
| C-H | CC([CH]C(C)(C)C)CF + [H] (hydrogen atom) | 98.6 |
| C-H | [CH2]C(C)(C)CC(C)CF + [H] (hydrogen atom) | 101.7 |

CC(CF)CC(F)(F)F:

| bond | radicals formed | enthalpy of homolysis (kcal/mol) |
| --- | --- | --- |
| C-C | [CH3] (methyl radical) + FC[CH]CC(F)(F)F | 89.5 |
| C-C | C[CH]CC(F)(F)F + [CH2]F | 90.0 |
| C-F | [CH2]C(C)CC(F)(F)F + [F] (fluorine atom) | 113.4 |
| C-C | C[CH]CF + [CH2]C(F)(F)F | 91.3 |
| C-C | [CH2]C(C)CF + F[C](F)F | 100.7 |
| C-F | CC(CF)C[C](F)F + [F] (fluorine atom) | 126.9 |
| C-H | [CH2]C(CF)CC(F)(F)F + [H] (hydrogen atom) | 102.1 |
| C-H | C[C](CF)CC(F)(F)F + [H] (hydrogen atom) | 97.5 |
| C-H | CC([CH]F)CC(F)(F)F + [H] (hydrogen atom) | 100.3 |
| C-H | CC([CH]C(F)(F)F)CF + [H] (hydrogen atom) | 102.3 |

CC(CF)CC(N)=O:

| bond | radicals formed | enthalpy of homolysis (kcal/mol) |
| --- | --- | --- |
| C-C | [CH3] (methyl radical) + NC(=O)C[CH]CF | 89.0 |
| C-C | C[CH]CC(N)=O + [CH2]F | 91.5 |
| C-F | [CH2]C(C)CC(N)=O + [F] (fluorine atom) | 114.2 |
| C-C | C[CH]CF + [CH2]C(N)=O | 86.5 |
| C-C | [CH2]C(C)CF + N[C]=O | 88.4 |
| C-N | CC(CF)C[C]=O + [NH2] (amino radical) | 99.2 |
| C-H | [CH2]C(CF)CC(N)=O + [H] (hydrogen atom) | 102.2 |
| C-H | C[C](CF)CC(N)=O + [H] (hydrogen atom) | 96.4 |
| C-H | CC([CH]F)CC(N)=O + [H] (hydrogen atom) | 100.2 |
| C-H | CC([CH]C(N)=O)CF + [H] (hydrogen atom) | 95.3 |
| N-H | CC(CF)CC([NH])=O + [H] (hydrogen atom) | 112.4 |

CC(CF)CC1CC1:

| bond | radicals formed | enthalpy of homolysis (kcal/mol) |
| --- | --- | --- |
| C-C | [CH3] (methyl radical) + FC[CH]CC1CC1 | 89.1 |
| C-C | C[CH]CC1CC1 + [CH2]F | 90.5 |
| C-F | [CH2]C(C)CC1CC1 + [F] (fluorine atom) | 113.3 |
| C-C | C[CH]CF + [CH2]C1CC1 | 85.5 |
| C-C | [CH2]C(C)CF + [CH]1CC1 | 98.2 |
| C-H | [CH2]C(CF)CC1CC1 + [H] (hydrogen atom) | 101.5 |
| C-H | C[C](CF)CC1CC1 + [H] (hydrogen atom) | 97.1 |
| C-H | CC([CH]F)CC1CC1 + [H] (hydrogen atom) | 99.6 |
| C-H | CC([CH]C1CC1)CF + [H] (hydrogen atom) | 96.5 |
| C-H | CC(CF)C[C]1CC1 + [H] (hydrogen atom) | 105.6 |
| C-H | CC(CF)CC1[CH]C1 + [H] (hydrogen atom) | 108.6 |